A molecule relaxed and distorted: calculated positions (Å); atoms in the order of the SMILES, hydrogens last

ClC/N=C/C=C/c1ccc(Cl)cc1:

Relaxed:
atom x y z
Cl1 3.520 -1.596 -4.416
C2 2.415 -2.513 -3.354
N3 1.371 -1.649 -2.882
C4 1.380 -1.402 -1.629
C5 0.381 -0.547 -1.021
C6 0.398 -0.285 0.297
C7 -0.538 0.561 1.033
C8 -1.640 1.179 0.430
C9 -2.500 1.979 1.164
C10 -2.262 2.170 2.521
Cl11 -3.329 3.175 3.437
C12 -1.180 1.570 3.148
C13 -0.328 0.769 2.398
H14 3.030 -2.937 -2.558
H15 1.990 -3.300 -3.967
H16 2.143 -1.824 -0.964
H17 -0.362 -0.132 -1.690
H18 1.185 -0.737 0.893
H19 -1.834 1.037 -0.624
H20 -3.350 2.453 0.697
H21 -1.010 1.730 4.203
H22 0.518 0.299 2.883

690.4 kJ/mol higher:
atom x y z
Cl1 3.510 -1.506 -4.378
C2 2.422 -2.624 -3.283
N3 1.386 -1.601 -2.981
C4 1.455 -1.381 -1.536
C5 0.204 -0.630 -0.999
C6 0.404 -0.262 0.310
C7 -0.464 0.445 1.036
C8 -1.573 1.188 0.510
C9 -2.521 2.172 1.109
C10 -2.281 2.115 2.656
Cl11 -3.408 3.229 3.469
C12 -1.339 1.529 3.333
C13 -0.384 0.665 2.417
H14 3.042 -2.821 -2.371
H15 1.910 -3.520 -4.062
H16 2.167 -1.908 -1.050
H17 -0.405 0.092 -1.669
H18 1.306 -0.719 0.826
H19 -1.843 1.253 -0.612
H20 -3.308 2.529 0.873
H21 -0.907 1.858 4.157
H22 0.346 0.247 2.827